Calculated enthalpies of isomers of C11H17FN2O2 (isolated molecules, 298.15 K, ±1.1 kJ/mol)

isomer	enthalpy above the lowest of these (kJ/mol)
C=C[C@H]1C[C@@H](/N=N/[C@H]2CCCCO2)O[C@H]1F	2.9
C=C[C@H]1C[C@H](/N=N/[C@H]2CCCCO2)O[C@H]1F	0.0